# Calculated geometry (gas phase, Å, at the energy minimum)

## CSc1ccc(CNC(=O)c2cc3nc[nH]c3nn2)cc1, C14H13N5OS

Rotational constants (GHz): 0.626, 0.104, 0.099

34
CSc1ccc(CNC(=O)c2cc3nc[nH]c3nn2)cc1 C14H13N5OS
H 0.5112 0.3928 2.1912
H 2.9557 0.6129 0.5485
H 1.3771 -2.1718 -2.9598
C -2.4498 3.7326 0.7873
C 2.0308 -1.2953 0.2493
C -2.9223 3.1458 1.9781
C 1.4582 -3.5598 -1.3109
N -1.2157 1.7183 2.1928
N -3.3220 4.7150 0.3559
H -0.7690 3.5867 -0.6023
S 1.1121 -5.0452 -2.1865
H 0.0162 -3.7660 -3.9130
N 1.0958 0.6654 1.4169
H -5.1302 5.3619 1.2355
C 1.8172 -1.1790 -1.1218
C -4.2718 4.7112 1.2541
C 0.8492 -4.4634 -3.8640
C 1.9566 -2.5608 0.8300
H -4.7010 3.6252 3.0405
H 1.7482 -4.0079 -4.2727
C -1.2586 3.2425 0.2957
N -2.3612 2.1783 2.6802
C 1.6733 -3.6819 0.0651
C 2.3020 -0.0717 1.0855
H 2.7890 -0.3545 2.0176
H 2.1240 -2.6739 1.8941
C 1.5336 -2.2974 -1.8991
C 0.6073 1.6211 0.6077
H 1.8653 -0.2008 -1.5820
H 0.6053 -5.3494 -4.4451
O 1.1474 2.0055 -0.4202
N -4.0983 3.7961 2.2561
H 1.6177 -4.6570 0.5310
C -0.6935 2.2247 1.0642

## COc1ccc(OC(C)=O)nn1, C7H8N2O3

Rotational constants (GHz): 3.303, 0.456, 0.427

20
COc1ccc(OC(C)=O)nn1 C7H8N2O3
H 0.9120 -0.6142 -2.6717
C 4.0283 -1.0374 -0.2213
H -4.4181 0.3721 1.1091
C -2.5310 1.1880 0.5767
O -1.8514 0.0461 0.8920
H -3.6001 1.2255 2.4079
C 1.7568 -0.6444 -0.6810
N 0.3739 -0.2654 1.1109
O -2.1257 2.0012 -0.2045
O 2.9736 -0.9066 -1.1772
H 4.9180 -1.2349 -0.8085
C -0.6244 -0.1394 0.2826
C -0.5285 -0.2485 -1.1147
C 0.7109 -0.5105 -1.6165
C -3.8147 1.2468 1.3418
H 4.1394 -0.1213 0.3535
H 3.8255 -1.8587 0.4615
H -1.3973 -0.1229 -1.7412
N 1.6003 -0.5293 0.6192
H -4.3475 2.1538 1.0816